## Tautomers (calculated, isolated molecules, 298.15 K, ±0.6 kcal/mol)

tautomer A: tautomer B; ΔH (A to B) (kcal/mol); ΔG (A to B) (kcal/mol)
C=COC(C=CN=C(C)O)OC(=C)O: C=COC(C=CNC(C)=O)OC(C)=O; -39.8; -41.7
C=COC(CC=NC(=C)O)OC(C)=O: C=COC(C=CNC(C)=O)OC(C)=O; -22.4; -23.3
C=COC(CC=NC(C)=O)OC(=C)O: C=COC(C=CNC(C)=O)OC(C)=O; -35.0; -35.5
C=COC(CC=NC(C)=O)OC(C)=O: C=COC(C=CNC(C)=O)OC(C)=O; -9.0; -8.7
C=COC(C=COC(=C)O)CCO: C=COC(C=COC(C)=O)CCO; -26.3; -26.2
C=COC(C=C[SiH3])=C(O)OC: C=COC(C=C[SiH3])C(=O)OC; -18.1; -17.8
C=COC(C=C[SiH3])C=C(O)O: C=COC(C=C[SiH3])CC(=O)O; -23.4; -23.6
C=COC(C=Cc1ccc(F)cc1)=C(C)O: C=COC(C=Cc1ccc(F)cc1)C(C)=O; -3.7; -3.7
C=COC(C=Cc1ccc(F)cc1)C(=C)O: C=COC(C=Cc1ccc(F)cc1)C(C)=O; -12.3; -12.6
C=COC(=CCc1ccc(F)cc1)C(=C)O: C=COC(C=Cc1ccc(F)cc1)C(C)=O; -11.5; -11.6
C=COC(=CCc1ccc(F)cc1)C(C)=O: C=COC(C=Cc1ccc(F)cc1)C(C)=O; 0.2; 0.1
C=COC(C=Cc1ccc(C#N)cc1)=CO: C=COC(C=O)C=Cc1ccc(C#N)cc1; 0.1; -0.2
C=COC(F)CC=O: C=COC(F)C=CO; 6.9; 7.5
C=COC(N)C=COC(=C)O: C=COC(N)C=COC(C)=O; -27.9; -28.4